Geometry and vibrations, computed (gas phase, Å, at the energy minimum)

C/C(=C\C(F)F)c1ccccc1SCNO, C11H13F2NOS:

29
C11H13F2NOS
C 1.76 0.65 0.48
H -0.94 2.57 2.60
H -2.51 -0.77 1.67
S -2.33 0.38 -0.44
H -0.12 1.48 -2.20
C -1.69 -2.19 -1.10
H 1.33 2.33 -1.66
H 2.03 -0.24 1.04
C 2.45 1.89 0.90
F 2.37 2.02 2.26
C 0.84 0.59 -0.49
H 2.12 -1.66 -1.08
C 0.53 -3.07 -1.37
C 0.21 -0.73 -0.79
C 1.05 -1.81 -1.07
C -1.18 -0.93 -0.80
C -2.37 0.27 1.39
H -2.77 -2.32 -1.10
H 1.19 -3.89 -1.59
H -0.19 2.46 -0.74
F 3.78 1.82 0.60
H 2.05 2.80 0.46
H -1.27 -4.23 -1.61
H -3.26 0.84 1.68
H -0.40 0.30 1.79
N -1.24 0.77 2.12
C -0.85 -3.26 -1.38
O -1.03 2.14 1.75
C 0.44 1.79 -1.32

Vibrational wavenumbers, cm⁻¹: 29, 44, 46, 75, 84, 108, 128, 138, 163, 184, 198, 246, 266, 303, 323, 340, 372, 417, 450, 486, 513, 530, 555, 570, 580, 634, 673, 701, 758, 774, 794, 850, 877, 895, 908, 976, 978, 1007, 1048, 1056, 1059, 1063, 1075, 1086, 1129, 1145, 1148, 1175, 1177, 1263, 1280, 1285, 1297, 1302, 1350, 1374, 1378, 1410, 1423, 1445, 1468, 1492, 1495, 1501, 1505, 1604, 1632, 1708, 3050, 3070, 3124, 3134, 3139, 3143, 3166, 3183, 3190, 3199, 3210, 3471, 3830
Zero-point energy: 141.9 kcal/mol
Entropy at 298.15 K (vibrations below 60 cm^-1 counted as 60): 542.7 J/(mol K)
Rotational constants (GHz): 0.627, 0.366, 0.270

C[C@H]1CCCC[C@H]1S, C7H14S:

22
C7H14S
H 2.99 0.34 0.50
H -1.50 -1.64 -0.35
C 0.47 0.08 1.91
C 0.18 -0.88 0.76
C -1.30 -0.82 0.34
H -0.97 -0.03 -2.31
H 0.36 1.12 1.63
H 1.34 0.79 -2.07
H 0.39 -1.89 1.11
C 0.71 0.69 -1.18
H -0.22 -0.11 2.73
C -0.77 0.74 -1.56
H -1.93 -0.98 1.22
H -1.00 1.70 -2.02
C 1.05 -0.63 -0.48
H 0.85 -1.44 -1.19
H -2.71 0.49 -0.64
H 1.48 -0.07 2.29
H -1.55 1.33 0.36
C -1.66 0.50 -0.34
S 2.83 -0.80 -0.18
H 0.96 1.52 -0.52

Vibrational wavenumbers, cm⁻¹: 124, 173, 208, 240, 255, 302, 314, 349, 390, 467, 504, 585, 707, 804, 816, 866, 873, 897, 946, 973, 995, 1001, 1056, 1072, 1094, 1109, 1173, 1185, 1232, 1267, 1278, 1310, 1329, 1344, 1365, 1369, 1384, 1390, 1400, 1418, 1487, 1490, 1493, 1508, 1511, 1520, 2699, 3016, 3019, 3023, 3033, 3036, 3042, 3044, 3069, 3077, 3083, 3093, 3112, 3123
Zero-point energy: 124.4 kcal/mol
Entropy at 298.15 K (vibrations below 60 cm^-1 counted as 60): 374.5 J/(mol K)
Rotational constants (GHz): 2.639, 1.293, 1.025

C=C[C@H](CN)C[C@@H](C=C)C(C)(C)C, C12H23N:

36
C12H23N
H -2.18 0.83 0.62
C -0.17 -0.77 -0.32
H -0.59 -0.89 -1.32
C 2.77 0.10 -1.06
H 1.64 0.11 1.58
H 0.64 -1.50 -0.23
C 0.92 0.84 1.22
C 1.52 0.96 -1.24
H -2.92 -0.36 -0.43
H 2.66 2.69 -1.87
C 0.42 0.64 -0.18
C -1.65 -2.56 0.54
H 3.50 0.35 -1.83
C -2.48 -0.22 0.57
H 1.67 1.12 -3.39
H -0.37 1.37 -0.36
H -3.18 -0.18 2.48
C 0.96 0.74 -2.65
H 0.02 1.27 -2.79
H -0.19 2.56 1.73
H -1.99 -2.85 -0.45
C 0.53 1.81 2.04
H 2.33 2.65 -0.14
C 1.91 2.43 -1.12
N -3.53 -0.42 1.56
C -1.64 -3.46 1.52
H -3.78 -1.40 1.60
H 0.79 -0.32 -2.86
H -1.95 -4.49 1.35
H 0.92 1.89 3.05
H 2.54 -0.97 -1.16
H -1.31 -3.21 2.52
H 3.24 0.27 -0.10
H -0.85 -0.99 1.71
H 1.05 3.08 -1.27
C -1.25 -1.12 0.70

Vibrational wavenumbers, cm⁻¹: 20, 46, 65, 72, 88, 114, 139, 206, 223, 237, 250, 259, 267, 280, 292, 305, 332, 341, 360, 410, 436, 439, 474, 520, 556, 660, 702, 787, 810, 844, 881, 914, 934, 937, 945, 950, 952, 960, 987, 1020, 1026, 1032, 1037, 1045, 1072, 1094, 1117, 1130, 1158, 1215, 1229, 1256, 1264, 1271, 1298, 1317, 1320, 1334, 1342, 1362, 1380, 1382, 1401, 1403, 1410, 1429, 1462, 1463, 1486, 1491, 1493, 1495, 1496, 1512, 1516, 1526, 1669, 1688, 1690, 3019, 3024, 3024, 3027, 3030, 3034, 3037, 3078, 3094, 3096, 3099, 3104, 3112, 3115, 3119, 3120, 3130, 3139, 3141, 3228, 3231, 3493, 3575
Zero-point energy: 206.4 kcal/mol
Entropy at 298.15 K (vibrations below 60 cm^-1 counted as 60): 532.1 J/(mol K)
Rotational constants (GHz): 1.150, 0.435, 0.395

C#CC(=N)CCF, C5H6FN:

13
C5H6FN
H 1.27 -0.11 0.96
C -0.60 -2.95 -0.35
H -0.74 -4.00 -0.28
H -0.86 -0.25 -2.30
H -0.47 2.32 0.30
C -0.43 -1.76 -0.43
N -0.50 0.35 -1.57
F 0.97 2.37 1.70
H 1.18 2.06 -0.28
C 0.47 1.83 0.52
C -0.24 -0.33 -0.52
C 0.31 0.34 0.70
H -0.36 0.15 1.54

Vibrational wavenumbers, cm⁻¹: 74, 114, 122, 236, 249, 377, 456, 544, 592, 661, 674, 798, 858, 934, 1042, 1081, 1105, 1108, 1235, 1280, 1313, 1394, 1449, 1480, 1525, 1653, 2156, 3051, 3089, 3090, 3147, 3458, 3472
Zero-point energy: 62.6 kcal/mol
Entropy at 298.15 K (vibrations below 60 cm^-1 counted as 60): 359.7 J/(mol K)
Rotational constants (GHz): 6.771, 1.279, 1.090

COC(=O)[C@]1(C)[C@H](Cl)CCN(C#N)[C@@H]2CNC[C@]21F, C12H17ClFN3O2:

36
C12H17ClFN3O2
C 1.23 -0.18 -2.43
H 1.86 1.08 -0.77
N -2.95 -0.78 -0.21
C -2.50 -0.45 -1.56
O 1.64 1.25 1.69
H 0.64 -2.47 1.86
C 1.96 2.20 2.71
C -0.99 -0.52 -1.37
H -3.94 -0.66 -0.10
C 1.97 0.06 -1.11
C -0.59 1.30 -2.87
F -0.41 1.44 -0.14
H 1.30 -1.88 -0.51
C 0.67 0.39 2.01
H -2.53 1.15 0.62
C -0.19 -1.89 1.48
C -0.78 0.10 0.04
H 2.73 2.83 2.29
H 3.03 -0.12 -1.32
H -0.87 -1.69 2.30
O 0.08 0.41 3.06
H 1.67 0.43 -3.21
Cl 2.96 -1.38 1.01
N -0.93 2.32 -3.34
H -2.21 -0.22 1.70
C -2.18 0.11 0.66
C 1.55 -0.93 -0.03
H -2.86 -1.17 -2.29
H -2.79 0.56 -1.88
H 1.34 -1.23 -2.72
H -0.71 -1.57 -1.34
N -0.21 0.11 -2.41
C 0.33 -0.58 0.87
H 2.32 1.68 3.60
H 1.08 2.78 2.97
H -0.72 -2.47 0.73

Vibrational wavenumbers, cm⁻¹: 51, 60, 78, 86, 94, 130, 151, 157, 176, 188, 199, 220, 235, 257, 264, 288, 304, 332, 339, 358, 384, 398, 411, 440, 494, 506, 546, 562, 573, 616, 631, 666, 733, 760, 808, 835, 847, 870, 895, 944, 958, 973, 998, 1022, 1025, 1054, 1068, 1089, 1098, 1112, 1143, 1148, 1156, 1184, 1190, 1201, 1209, 1218, 1234, 1249, 1258, 1272, 1277, 1301, 1318, 1353, 1359, 1369, 1399, 1402, 1412, 1416, 1427, 1449, 1478, 1490, 1490, 1494, 1496, 1506, 1508, 1525, 1539, 1780, 2275, 2991, 3009, 3033, 3059, 3063, 3067, 3073, 3082, 3120, 3122, 3135, 3144, 3150, 3152, 3174, 3184, 3556
Zero-point energy: 184.3 kcal/mol
Entropy at 298.15 K (vibrations below 60 cm^-1 counted as 60): 568.3 J/(mol K)
Rotational constants (GHz): 0.511, 0.313, 0.279

C1CCC(C2CC2)CC1, C9H16:

25
C9H16
H 0.20 0.51 -3.78
C -0.41 -0.78 2.06
H 1.08 -0.89 -1.91
H -0.80 -1.75 -3.29
H -1.16 0.45 -0.31
H 1.60 -0.17 2.51
H 0.39 0.58 3.54
H -0.39 1.97 1.64
H -0.38 -1.65 2.72
C -0.16 -1.20 0.61
H 0.82 -1.69 0.55
H -0.99 1.27 -2.64
C 0.84 1.05 0.13
C -0.16 -0.00 -0.34
H -1.42 -0.36 2.13
H 1.85 0.64 0.05
C 0.12 -0.43 -1.75
H 1.33 2.21 1.89
H 0.80 1.92 -0.53
C 0.60 0.27 2.51
C 0.58 1.48 1.58
H -1.99 -0.97 -2.16
H -0.90 -1.93 0.29
C -1.01 -0.95 -2.60
C -0.41 0.40 -2.89

Vibrational wavenumbers, cm⁻¹: 84, 111, 164, 235, 256, 338, 396, 425, 453, 463, 523, 772, 799, 809, 829, 850, 884, 900, 900, 925, 965, 982, 1018, 1048, 1052, 1071, 1072, 1093, 1128, 1138, 1138, 1201, 1210, 1216, 1223, 1273, 1292, 1297, 1315, 1333, 1371, 1380, 1386, 1388, 1388, 1436, 1473, 1486, 1490, 1492, 1496, 1509, 1519, 2981, 3007, 3012, 3014, 3017, 3021, 3066, 3068, 3072, 3073, 3078, 3137, 3138, 3143, 3223, 3236
Zero-point energy: 146.2 kcal/mol
Entropy at 298.15 K (vibrations below 60 cm^-1 counted as 60): 379.2 J/(mol K)
Rotational constants (GHz): 3.483, 1.007, 0.844